Computed conformers (isolated molecules, atoms numbered as in the SMILES, hydrogens last, ±0.1 kcal/mol)

COC[C@H]1C[N@]1CN

conformer,shape,ΔE (kcal/mol)
1,C1-O2-C3-C4 178°; O2-C3-C4-C5 -156°; C5-N6-C7-N8 -155°; N6-C7-N8-H19 59°,0.00
2,C1-O2-C3-C4 72°; O2-C3-C4-C5 -159°; C5-N6-C7-N8 89°; N6-C7-N8-H19 -63°,0.64
3,C1-O2-C3-C4 84°; O2-C3-C4-C5 -156°; C5-N6-C7-N8 -155°; N6-C7-N8-H19 -57°,0.68
4,C1-O2-C3-C4 180°; O2-C3-C4-C5 90°; C5-N6-C7-N8 -155°; N6-C7-N8-H19 -55°,0.74
5,C1-O2-C3-C4 -70°; O2-C3-C4-C5 98°; C5-N6-C7-N8 89°; N6-C7-N8-H19 -62°,1.29

COC[C@H]1C[N@@]1CN

conformer,shape,ΔE (kcal/mol)
1,C1-O2-C3-C4 -177°; O2-C3-C4-C5 -145°; C5-N6-C7-N8 156°; N6-C7-N8-H19 57°; hydrogen bond N8-H···O2 2.27 Å,0.00
2,C1-O2-C3-C4 -177°; O2-C3-C4-C5 -147°; C5-N6-C7-N8 -95°; N6-C7-N8-H19 64°,1.73
3,C1-O2-C3-C4 -66°; O2-C3-C4-C5 -138°; C5-N6-C7-N8 -92°; N6-C7-N8-H19 63°,2.68
4,C1-O2-C3-C4 68°; O2-C3-C4-C5 -172°; C5-N6-C7-N8 -89°; N6-C7-N8-H19 64°,2.84
5,C1-O2-C3-C4 176°; O2-C3-C4-C5 94°; C5-N6-C7-N8 -95°; N6-C7-N8-H19 -52°,2.97

COC[C@H]1C[N@@]1Cc1ccccc1

conformer,shape,ΔE (kcal/mol)
1,C1-O2-C3-C4 -177°; O2-C3-C4-C5 -12°; C5-N6-C7-C8 150°; N6-C7-C8-C9 -135°,0.00
2,C1-O2-C3-C4 -176°; O2-C3-C4-C5 -147°; C5-N6-C7-C8 -92°; N6-C7-C8-C9 135°,0.39
3,C1-O2-C3-C4 82°; O2-C3-C4-C5 3°; C5-N6-C7-C8 155°; N6-C7-C8-C9 35°,0.65
4,C1-O2-C3-C4 -55°; O2-C3-C4-C5 -131°; C5-N6-C7-C8 167°; N6-C7-C8-C9 -135°,0.88
5,C1-O2-C3-C4 176°; O2-C3-C4-C5 86°; C5-N6-C7-C8 146°; N6-C7-C8-C9 42°,1.04

COC[C@H]1C[N@]1F

conformer,shape,ΔE (kcal/mol)
1,C1-O2-C3-C4 179°; O2-C3-C4-C5 85°,0.00
2,C1-O2-C3-C4 177°; O2-C3-C4-C5 -161°,0.06
3,C1-O2-C3-C4 -91°; O2-C3-C4-C5 -21°,0.35
4,C1-O2-C3-C4 68°; O2-C3-C4-C5 74°,0.87
5,C1-O2-C3-C4 -71°; O2-C3-C4-C5 96°,0.90

COC[C@H]1C[N@@]1F

conformer,shape,ΔE (kcal/mol)
1,C1-O2-C3-C4 73°; O2-C3-C4-C5 -164°,0.00
2,C1-O2-C3-C4 178°; O2-C3-C4-C5 -157°,0.70
3,C1-O2-C3-C4 178°; O2-C3-C4-C5 95°,1.02
4,C1-O2-C3-C4 -71°; O2-C3-C4-C5 104°,1.63
5,C1-O2-C3-C4 -74°; O2-C3-C4-C5 -152°,2.10

COC[C@H]1C[N@]1SC

conformer,shape,ΔE (kcal/mol)
1,C1-O2-C3-C4 179°; O2-C3-C4-C5 -154°; C5-N6-S7-C8 -157°,0.00
2,C1-O2-C3-C4 86°; O2-C3-C4-C5 -155°; C5-N6-S7-C8 -160°,0.67
3,C1-O2-C3-C4 178°; O2-C3-C4-C5 91°; C5-N6-S7-C8 104°,0.75
4,C1-O2-C3-C4 179°; O2-C3-C4-C5 87°; C5-N6-S7-C8 -166°,0.88